Computed geometry and vibrations of CO[C@]12CCC[C@@H]1CCCOC2, C10H18O2 (isolated molecules, Å, at the energy minimum)

Vibrational wavenumbers, cm⁻¹: 62, 121, 144, 168, 173, 227, 239, 298, 314, 331, 367, 391, 428, 460, 513, 530, 648, 668, 702, 812, 835, 845, 871, 915, 923, 940, 954, 1012, 1026, 1036, 1059, 1083, 1098, 1118, 1121, 1129, 1177, 1184, 1192, 1207, 1231, 1248, 1256, 1275, 1279, 1302, 1316, 1331, 1342, 1347, 1358, 1384, 1391, 1407, 1411, 1423, 1477, 1478, 1486, 1491, 1492, 1497, 1506, 1509, 1518, 1524, 3000, 3010, 3024, 3027, 3033, 3036, 3050, 3054, 3063, 3068, 3069, 3084, 3090, 3092, 3093, 3101, 3116, 3128
Zero-point energy: 171.2 kcal/mol
Entropy at 298.15 K (vibrations below 60 cm^-1 counted as 60): 430.6 J/(mol K)
Rotational constants (GHz): 1.364, 0.865, 0.716

30
CO[C@]12CCC[C@@H]1CCCOC2 C10H18O2
C -0.2928 -0.2653 1.0558
H 0.9067 1.0168 2.3374
H 1.5335 -3.2096 0.5843
H -2.1337 -0.2991 -1.4280
H -1.2538 -0.7526 1.2443
H -1.2112 2.8503 1.7640
H 0.9088 2.6446 -1.3843
H -0.1882 -3.1684 0.9339
O 0.9586 0.6736 -0.7186
H -0.7419 0.8112 2.8977
C 1.1204 1.6329 -1.7388
C -0.1289 0.9423 2.0065
H 1.7613 -0.8192 0.9236
C -0.3942 0.3675 -0.3430
O -1.0012 -1.9106 -1.1540
H 0.3192 -3.4053 -1.4819
H -1.2213 2.3415 -0.8888
C 0.3106 -2.4338 -0.9868
H 0.4900 1.4295 -2.6079
C 0.6311 -2.6006 0.4866
H -2.2209 1.3432 0.1550
H -0.6447 -0.2933 -2.3773
H 2.1616 1.5826 -2.0472
H 0.9187 -1.5004 2.3010
H 0.3426 2.7810 0.9490
C -1.0681 -0.5228 -1.3927
H 1.0434 -1.7879 -1.4781
C -0.5397 2.1973 1.2093
C 0.8257 -1.2870 1.2333
C -1.1917 1.6414 -0.0543